Computed bonds broken and formed (gas phase, 298.15 K, bond dissociation enthalpies in kJ/mol, machine-learned potential, ±2 kJ/mol)

CCc1cscc1S + O -> CO + Cc1cscc1S: ΔH 62 kJ/mol
  broken: C-C in CCc1cscc1S 325, O-H in O 496
  formed: C-O in CO 384, C-H in Cc1cscc1S 375